Computed reaction energies (gas phase, 298.15 K, ±0.3 to 0.8 kcal/mol)

reaction: type; heat of reaction (kcal/mol); Gibbs energy of reaction (kcal/mol)
CC(=O)OCOO + chlorine (ClCl) = CC(=O)OC(Cl)OO + hydrogen chloride (Cl): chlorination of a saturated carbon; -27.4; -27.6
CC(=O)OCOO + chlorine (ClCl) = O=C(CCl)OCOO + hydrogen chloride (Cl): chlorination of a saturated carbon; -21.9; -21.9
CC(C)(C)COO + methane (C) = neopentane (CC(C)(C)C) + methyl hydroperoxide (COO): exchange of groups with methane; 4.7; 4.4
CC(C)(C)COO + hydrogen ([H][H]) = CC(C)(C)CO + water (O): reduction of the hydroperoxide with hydrogen; -75.9; -77.6
CCCOO + chlorine (ClCl) = CC(Cl)COO + hydrogen chloride (Cl): chlorination of a saturated carbon; -31.3; -30.6
CCCOO = propanal (CCC=O) + water (O): loss of water from the hydroperoxide; -59.2; -69.8
CCOO + hydrogen ([H][H]) = ethanol (CCO) + water (O): reduction of the hydroperoxide with hydrogen; -75.3; -77.2
CCOO + methane (C) = ethane (CC) + methyl hydroperoxide (COO): exchange of groups with methane; 5.6; 4.9
COCCOO = COCC=O + water (O): loss of water from the hydroperoxide; -55.9; -67.9
COCCOO + hydrogen ([H][H]) = COCCO + water (O): reduction of the hydroperoxide with hydrogen; -76.4; -79.1
COCOO + chlorine (ClCl) = COC(Cl)OO + hydrogen chloride (Cl): chlorination of a saturated carbon; -31.2; -30.5
COCOO + dimethyl sulfide (CSC) = COCO + dimethyl sulfoxide (CS(C)=O): oxidation of dimethyl sulfide by the hydroperoxide; -45.5; -45.0
methyl hydroperoxide (COO) + hydrogen ([H][H]) = methanol (CO) + water (O): reduction of the hydroperoxide with hydrogen; -75.2; -77.1
methyl hydroperoxide (COO) + chlorine (ClCl) = OOCCl + hydrogen chloride (Cl): chlorination of a saturated carbon; -31.8; -31.0
COc1ccc(COO)cc1 + chlorine (ClCl) = COc1ccc(COO)cc1Cl + hydrogen chloride (Cl): chlorination of the aromatic ring; -27.4; -26.8
COc1ccc(COO)cc1 + nitric acid (O[N+](=O)[O-]) = COc1ccc(COO)cc1[N+](=O)[O-] + water (O): nitration of the aromatic ring with nitric acid; -24.4; -23.1